Electron affinities of radicals, computed (isolated molecules, 298.15 K, ±2 kJ/mol)

| radical | anion | electron affinity (kJ/mol) |
| --- | --- | --- |
| C#Cc1cccc(C[CH]C(=O)O)c1 | C#Cc1cccc(C[CH-]C(=O)O)c1 | 196.2 |
| [C]#Cc1cccc(CCOC)c1 | [C-]#Cc1cccc(CCOC)c1 | 308.1 |
| [C]#Cc1cccc(CCC(=O)O)c1 | [C-]#Cc1cccc(CCC(=O)O)c1 | 312.6 |
| C#Cc1cccc(CCC([O])=O)c1 | C#Cc1cccc(CCC(=O)[O-])c1 | 350.4 |